Computed heats of reaction (isolated molecules, 298.15 K, machine-learned potential, ±0.5 kcal/mol)

reaction: type, ΔH (kcal/mol), ΔG (kcal/mol)
CCCNC + ethanol (CCO) -> CCCNCCO + methane (C): reverse of the exchange of groups with methane, -6.4, -4.2
ethane (CC) + CCNCCO -> CCCNCCO + methane (C): reverse of the exchange of groups with methane, -2.5, -1.8
CCCNCC=O + hydrogen ([H][H]) -> CCCNCCO: reverse of the loss of hydrogen from the alcohol, -19.0, -10.1
CCCNCC(O)Cl + hydrogen chloride (Cl) -> CCCNCCO + chlorine (ClCl): reverse of the chlorination of a saturated carbon, 34.4, 33.3